Computed bond lengths and angles (isolated molecules, atoms numbered as in the SMILES, hydrogens last)

**C#C[C@H](C)CCC#N**

bond,length (Å)
C1#C2,1.206
C2-C3,1.465
C3-C4,1.528
C3-C5,1.531
C5-C6,1.529
C6-C7,1.464
C7#N8,1.156

angle,value (degrees)
C1-C2-C3,178.5
C2-C3-C4,110.9
C2-C3-C5,110.5
C4-C3-C5,110.7
C3-C5-C6,113.4
C5-C6-C7,111.5
C6-C7-N8,177.9

**C#C[C@H](C)CCCc1ccccc1**

bond,length (Å)
C1#C2,1.206
C2-C3,1.465
C3-C4,1.529
C3-C5,1.533
C5-C6,1.523
C6-C7,1.533
C7-C8,1.505
C8:C9,1.393
C9:C10,1.392
C10:C11,1.389
C11:C12,1.392
C12:C13,1.389
C13:C8,1.397

angle,value (degrees)
C1-C2-C3,178.9
C2-C3-C4,110.7
C2-C3-C5,111.1
C4-C3-C5,110.7
C3-C5-C6,114.6
C5-C6-C7,114.1
C6-C7-C8,112.8
C7-C8-C9,121.4
C7-C8-C13,120.3
C9-C8-C13,118.3
C8-C9-C10,121.0
C9-C10-C11,120.1
C10-C11-C12,119.5
C11-C12-C13,120.1